**Electron affinities of radicals, computed (gas phase, 298.15 K, from a machine-learned potential, ±3 kJ/mol)**

radical	anion	electron affinity (kJ/mol)
CC(=O)[CH]NS(=O)(=O)c1cccc(C(C)(C)C)c1	CC(=O)[CH-]NS(=O)(=O)c1cccc(C(C)(C)C)c1	232.4
[CH2]C(=O)CNS(=O)(=O)c1cccc(C(C)(C)C)c1	[CH2-]C(=O)CNS(=O)(=O)c1cccc(C(C)(C)C)c1	273.3
CC(=O)C[N]S(=O)(=O)c1cccc(C(C)(C)C)c1	CC(=O)C[N-]S(=O)(=O)c1cccc(C(C)(C)C)c1	337.8